Computed heats of reaction (isolated molecules, 298.15 K, ±0.8 kcal/mol)

{"reaction": "C[Si](C)(C)C(=O)C=CC(O)S(C)(=O)=O -> C[Si](C)(C)C(=O)C=CC(=O)S(C)(=O)=O + [H][H] (hydrogen)", "type": "loss of hydrogen from the alcohol", "reaction_enthalpy_kcal_per_mol": 23.1, "delta_g_kcal_per_mol": 12.7}
{"reaction": "C[Si](C)(C)C(=O)C=CC(O)S(C)(=O)=O + BrBr (bromine) -> C[Si](C)(C)C(=O)C(Br)C(Br)C(O)S(C)(=O)=O", "type": "addition of bromine to the C=C bond", "reaction_enthalpy_kcal_per_mol": -21.9, "delta_g_kcal_per_mol": -10.6}
{"reaction": "C[Si](C)(C)C(=O)C=CC(O)S(C)(=O)=O + [H][H] (hydrogen) -> C[Si](C)(C)C(=O)CCC(O)S(C)(=O)=O", "type": "hydrogenation of the C=C bond", "reaction_enthalpy_kcal_per_mol": -31.9, "delta_g_kcal_per_mol": -22.9}
{"reaction": "C[Si](C)(C)C(=O)C=CC(O)S(C)(=O)=O + CN (methylamine) -> CN=C(C=CC(O)S(C)(=O)=O)[Si](C)(C)C + O (water)", "type": "imine formation with methylamine", "reaction_enthalpy_kcal_per_mol": -2.0, "delta_g_kcal_per_mol": -1.4}
{"reaction": "C[Si](C)(C)C(O)C=CC(=O)Br + Cl (hydrogen chloride) -> C[Si](C)(C)C(O)C=CC(=O)Cl + Br (hydrogen bromide)", "type": "exchange of bromine for chlorine", "reaction_enthalpy_kcal_per_mol": 1.2, "delta_g_kcal_per_mol": 1.0}
{"reaction": "C[Si](C)(C)C(O)C=CC(=O)Br + O (water) -> C[Si](C)(C)C(O)C(O)CC(=O)Br", "type": "addition of water to the C=C bond", "reaction_enthalpy_kcal_per_mol": -9.0, "delta_g_kcal_per_mol": 2.6}
{"reaction": "C[Si](C)(C)C(O)C=CC(=O)Br + C=CC=C (1,3-butadiene) -> C[Si](C)(C)C(O)C1CC=CCC1C(=O)Br", "type": "Diels-Alder reaction with 1,3-butadiene", "reaction_enthalpy_kcal_per_mol": -34.2, "delta_g_kcal_per_mol": -18.5}
{"reaction": "C[Si](C)(C)C(O)C=CC(=O)Br + ClCl (chlorine) -> C[Si](C)(C)C(O)(Cl)C=CC(=O)Br + Cl (hydrogen chloride)", "type": "chlorination of a saturated carbon", "reaction_enthalpy_kcal_per_mol": -31.9, "delta_g_kcal_per_mol": -31.1}